## Electron affinities of radicals (calculated, isolated molecules, 298.15 K, ±1.8 kJ/mol)

| radical | anion | electron affinity (kJ/mol) |
| --- | --- | --- |
| CCC([NH])CN | CCC([NH-])CN | 103 |
| CCC(N)C[NH] | CCC(N)C[NH-] | 94 |